# Conformers, calculated (isolated molecules, atoms numbered as in the SMILES, hydrogens last, ±0.4 kJ/mol)

## O=C(OCCc1ccccc1)c1ccccc1

conformer: shape, relative energy (kJ/mol)
1: O1-C2-O3-C4 5°; C2-O3-C4-C5 77°; O3-C4-C5-C6 53°; C4-C5-C6-C7 -95°; O1-C2-C12-C13 -171°, 0.0
2: O1-C2-O3-C4 -4°; C2-O3-C4-C5 -80°; O3-C4-C5-C6 -57°; C4-C5-C6-C7 89°; O1-C2-C12-C13 -7°, 0.0
3: O1-C2-O3-C4 2°; C2-O3-C4-C5 81°; O3-C4-C5-C6 177°; C4-C5-C6-C7 84°; O1-C2-C12-C13 0°, 0.2
4: O1-C2-O3-C4 3°; C2-O3-C4-C5 180°; O3-C4-C5-C6 -61°; C4-C5-C6-C7 96°; O1-C2-C12-C13 -173°, 1.2
5: O1-C2-O3-C4 -2°; C2-O3-C4-C5 177°; O3-C4-C5-C6 178°; C4-C5-C6-C7 83°; O1-C2-C12-C13 176°, 2.5

## C=C[C@@H]1C(=O)OC[C@@H]1CCO

1: C1-C2-C3-C4 6°; C7-C8-C9-C10 168°; C8-C9-C10-O11 63°; C9-C10-O11-H23 180°, 0.0
2: C1-C2-C3-C4 -122°; C7-C8-C9-C10 71°; C8-C9-C10-O11 -64°; C9-C10-O11-H23 -178°, 0.8
3: C1-C2-C3-C4 -116°; C7-C8-C9-C10 168°; C8-C9-C10-O11 57°; C9-C10-O11-H23 51°, 1.4
4: C1-C2-C3-C4 7°; C7-C8-C9-C10 177°; C8-C9-C10-O11 -60°; C9-C10-O11-H23 -178°, 1.5
5: C1-C2-C3-C4 0°; C7-C8-C9-C10 71°; C8-C9-C10-O11 59°; C9-C10-O11-H23 177°, 3.3

## C=C[C@@H]1C(=O)OC[C@H]1CCO

1: C1-C2-C3-C4 -130°; C7-C8-C9-C10 -70°; C8-C9-C10-O11 63°; C9-C10-O11-H23 178°, 0.0
2: C1-C2-C3-C4 127°; C7-C8-C9-C10 -62°; C8-C9-C10-O11 -59°; C9-C10-O11-H23 -177°, 2.7
3: C1-C2-C3-C4 -113°; C7-C8-C9-C10 -176°; C8-C9-C10-O11 59°; C9-C10-O11-H23 -177°, 4.3
4: C1-C2-C3-C4 127°; C7-C8-C9-C10 -61°; C8-C9-C10-O11 -57°; C9-C10-O11-H23 -73°, 5.3
5: C1-C2-C3-C4 6°; C7-C8-C9-C10 -70°; C8-C9-C10-O11 64°; C9-C10-O11-H23 179°, 5.6